Relaxed molecules, computed positions (Å). Atoms in no particular order

atom  x (Å)   y (Å)   z (Å)
C1    0.164   -1.124  -1.178
H2    1.041   -1.662  -1.517
H3    -1.149  -2.080  -2.533
H4    -1.909  -0.822  -1.409
C5    -1.029  -1.358  -1.739
H6    2.452   0.028   0.612
C7    0.343   -0.160  -0.118
C8    0.546   1.121   1.500
H9    -1.485  0.223   1.107
F10   0.843   2.474   1.495
H11   0.472   0.814   2.542
C12   1.397   0.260   0.612
C13   -0.658  0.724   0.605
H14   -1.029  1.564   0.022

SMILES: C=CC1=C[C@@H](F)C1


atom  x (Å)   y (Å)   z (Å)
C1    -1.219  -0.972  1.058
C2    -2.681  -1.126  0.673
O3    2.958   1.165   0.181
O4    1.233   1.919   -1.049
C5    -0.414  0.021   0.301
H6    1.381   -0.393  1.325
F7    -2.293  -3.069  -0.598
F8    -4.161  -2.037  -0.897
H9    3.448   3.110   -0.350
H10   4.789   1.955   -0.109
C11   -2.864  -1.864  -0.630
C12   1.675   1.186   -0.200
H13   3.782   1.883   -1.583
H14   -0.887  0.608   -0.475
H15   -3.185  -1.693  1.450
O16   -0.752  -1.630  1.963
C17   0.884   0.190   0.563
F18   -2.330  -1.198  -1.663
C19   3.796   2.095   -0.517
H20   -3.152  -0.150  0.560

SMILES: COC(=O)/C=C/C(=O)CC(F)(F)F